Geometry, calculated (isolated molecules, Å, at the energy minimum)

39
C14H18N4O2S
H 2.5019 0.3860 -2.0686
C -0.6569 0.2819 -3.4819
C -0.8870 -0.7803 3.5237
H -1.0621 2.3261 -2.9547
H 0.1077 0.5347 -1.4901
H -1.9937 1.1505 6.1918
H 0.9330 1.7914 -5.1970
N -0.4204 -2.8809 1.6568
S 0.3871 -1.7595 -2.0781
N -1.2085 -3.0603 2.6969
H 2.0863 -0.0272 -3.7308
C 0.1373 -1.6835 1.5168
N 0.6844 0.3999 1.9496
H 0.7823 1.3057 2.3722
H 0.5778 3.3593 -4.4908
C 0.6367 2.2926 -4.2706
H 1.4354 2.5935 -2.2978
C 1.6886 2.0285 -3.1999
H -1.6278 -0.0767 -3.1370
H -2.5019 -3.3282 4.4043
C -1.0826 0.3492 4.4631
H -0.4000 -0.2926 -4.3773
C -0.0545 -0.6152 2.4153
H 2.6670 2.3806 -3.5291
O -2.2625 -2.4078 4.5778
C -0.7248 1.7660 -3.8319
H -1.4673 1.9258 -4.6150
C 1.0420 -1.1787 0.5220
C -1.4335 -2.0648 3.5775
H 2.5205 -1.4826 -0.9695
N 1.3592 0.0653 0.8018
H -2.9935 -0.0507 5.3239
C 0.4011 0.0238 -2.4116
H -1.6482 -0.6007 6.2889
O -0.4840 1.3885 4.2306
H 1.6390 -2.9401 -0.4882
C -1.9878 0.2115 5.6483
C 1.7632 0.5428 -2.8550
C 1.5467 -1.8737 -0.6861

Structure: CC(=O)c1c(O)nnc2c(CSC3CCCCC3)n[nH]c12

38
C15H14F3N3O2S
H 1.7985 2.4848 0.4030
C 2.8089 0.1768 -3.0735
C -0.6394 1.6837 -0.5601
H -0.9473 -2.1144 4.5008
C -1.1499 -0.4025 0.6155
C 2.3767 1.6180 -1.4652
C 0.1156 2.8429 -2.6187
H -0.1717 3.7287 -0.6911
F -4.6372 -3.3745 2.4964
C -2.2270 -2.1170 1.6652
H -0.1895 0.7637 -3.0991
S -2.4566 -0.8823 -0.3735
H -0.9137 3.0651 -2.9046
H -1.6869 1.7448 -0.8494
H 2.1825 3.6430 -0.8533
O 0.6435 -0.1228 2.8262
C -3.4401 -3.9310 2.5626
C -0.1153 -1.0732 2.8261
O -2.4406 -3.0105 2.6817
H 2.8650 -0.4724 -3.9298
C -0.2424 0.6607 0.2075
H 0.8208 -1.9026 4.5267
F -3.3830 -4.6744 3.6552
C 0.2298 2.7891 -1.0817
H 0.7732 0.5837 0.5669
H 0.6454 1.6623 -4.3519
C -0.0384 -2.1225 3.9013
C 1.8718 1.1059 -2.6787
C 1.6995 2.6818 -0.6644
H 0.0483 -3.1179 3.4691
N -3.0145 -2.0613 0.6321
H 0.7378 3.6653 -2.9790
H 4.6074 -0.3699 -2.0934
F -3.2768 -4.7169 1.5109
C -1.1271 -1.2083 1.7437
N 3.5329 1.0556 -1.1276
C 0.5672 1.5340 -3.2719
N 3.7729 0.1842 -2.1240

Structure: CC(=O)c1c(OC(F)(F)F)nsc1/C=C/[C@@H]1CCc2c[nH]nc2C1

38
C15H14F3N3O2S
C -0.8827 0.0746 -3.1602
C 0.4573 1.8501 3.1968
C 2.4422 2.4409 3.9445
C 2.2344 0.0359 2.8989
H 0.5691 -1.1359 3.6196
F 0.7930 1.5359 -4.8728
N -0.8859 1.2678 -2.6417
O -0.6513 -0.1237 -4.4957
H 1.3194 -1.7783 2.1634
C -1.3144 -0.5753 -1.0149
H -1.2713 1.6571 1.9590
H -1.4940 -1.7339 2.2206
H 2.8994 -0.4233 3.6310
C -0.3158 0.9407 -5.2807
C -0.0497 -0.1407 1.8153
C 1.7805 1.3880 3.3514
C -1.1688 -2.4883 -2.6677
H 3.4643 2.5685 4.2552
H -1.2924 0.6481 3.3938
S -1.1947 1.1257 -1.0336
F -1.2809 1.8408 -5.3536
H -0.9819 -3.9884 -4.1402
H 2.8009 0.1216 1.9681
H -2.3488 -2.1240 0.0657
H 0.0526 -2.5641 -4.4303
C -1.6398 -1.3206 0.2000
C -1.1217 -1.1047 1.4175
O -1.3990 -3.3160 -1.8068
H -1.6630 -2.4589 -4.7547
N 0.3026 3.0890 3.6533
H 1.6640 4.3327 4.5002
C -0.9239 -2.9060 -4.0917
C -1.1286 -1.0450 -2.3086
C -0.6454 1.0379 2.6027
N 1.5249 3.4230 4.1036
C 1.0153 -0.8564 2.6602
H 0.4426 0.2563 0.9232
F -0.1080 0.4492 -6.4910

Structure: CC(=O)c1c(OC(F)(F)F)nsc1/C=C\[C@@H]1CCc2c[nH]nc2C1

28
C12H10FNO3S
C 0.7122 0.3368 -0.5131
F -2.0678 -1.6373 0.6943
O 2.4371 1.7013 -1.8819
H -1.2259 -2.9838 -2.8786
H -2.2772 -1.9725 -1.8453
C -1.2211 0.4009 1.5109
C -0.3369 2.4974 2.3276
S 1.8837 0.3809 -1.8450
C -2.1680 0.4778 2.5535
C -0.2324 -0.7240 -0.4243
H 3.8716 -0.7381 -2.1734
O 1.2207 -0.1620 -2.9961
H 1.4080 2.1970 0.2373
C -0.2716 1.4362 1.3894
C 3.1568 -0.7325 -1.3527
H 0.3797 3.3078 2.2527
H -2.9089 -0.2965 2.6804
H 3.6182 -0.3494 -0.4470
C -1.1626 -0.6538 0.5732
C -0.2093 -1.9333 -1.3374
H -2.8293 1.6483 4.2095
H -1.2217 -1.2071 -3.0358
C -2.1209 1.5566 3.3982
C 0.6947 1.3931 0.3582
O 0.6739 -2.7497 -1.2070
N -1.2170 2.5677 3.2975
C -1.3104 -2.0437 -2.3427
H 2.7244 -1.7178 -1.2026

Structure: CC(=O)c1c(S(C)(=O)=O)cc2cnccc2c1F

32
C13H12BrN3O2S
O -3.6580 0.0135 -1.3246
C -3.0719 -0.7329 -0.5675
N 4.5350 2.1608 1.9690
C 2.5875 1.1842 0.9986
C 0.3973 -2.2330 -0.5770
N -2.7322 -3.0797 -2.1626
C -0.7816 0.2584 -0.2457
N -1.7457 -3.2209 -1.1547
C 1.4468 1.2619 0.2972
C -3.7878 -1.5090 0.5034
C 1.1673 -1.1511 -0.2087
C 0.6026 0.1166 -0.0469
O 5.1136 3.4168 2.0924
H -4.8557 -1.5229 0.3043
C 4.3249 4.3121 1.4780
C 3.4242 2.3362 1.2874
H -1.1676 -4.0187 -1.3671
H -2.5019 -2.3087 -2.7798
C 3.2409 3.7100 0.9447
H -3.6069 -0.9942 1.4498
C -0.9843 -2.1138 -0.7830
H 1.1043 2.2294 -0.0500
H 2.9381 0.2431 1.4034
H -2.5092 1.7290 -0.7843
H -3.3853 -2.5161 0.5990
H 4.6647 5.3320 1.5053
S -1.4832 1.8541 0.0639
H -3.6270 -2.8883 -1.7360
H 2.2347 -1.2781 -0.1000
H 2.4362 4.1649 0.3979
Br 1.2524 -3.8996 -0.8352
C -1.5722 -0.8558 -0.5711

Structure: CC(=O)c1c(S)c(/C=C/c2ccon2)cc(Br)c1NN

46
C17H22N2O4S
H -1.1066 -3.7497 0.9237
C 0.4455 0.9323 0.5619
C -3.2536 -2.2562 -0.4349
C 0.6126 -0.1920 -0.2401
C 2.6660 0.7130 -1.0857
H -3.9310 -0.6559 0.9422
H 1.9805 2.2379 3.2064
H -2.8711 -5.1446 -1.9864
O -4.6927 -4.1686 -0.5714
C -0.3750 -1.2978 -0.2001
C 1.1514 3.1929 1.4393
N -1.9041 -3.3314 1.3808
C 1.9264 -1.4914 -2.0117
C -2.3302 -2.1611 0.7363
H -0.1174 4.2169 0.0026
H -0.3415 4.7403 1.6769
H -1.7136 -3.1842 2.3607
H 0.1559 -1.1772 -3.1882
C 2.2847 4.2078 1.3152
H -4.3917 -2.3659 1.4491
H 1.2802 -2.4162 -3.8186
H -0.4201 0.9770 1.2053
C -3.7428 -1.7162 0.8820
H 2.0785 5.0575 1.9657
C -0.1605 3.8757 1.0371
H -1.8095 -3.7983 -1.7520
H -1.0093 3.1997 1.1360
H 1.6743 -0.6861 -3.9407
C -3.6558 -3.6284 -0.8929
H 0.2315 2.0547 3.0598
H 3.2475 2.6015 -0.2969
O 2.7500 -2.3364 -1.7390
O -1.3805 -1.0794 0.6586
C 1.1986 -1.4526 -3.3243
O -0.2830 -2.3012 -0.8771
H 4.3463 -0.6101 -2.0378
H -3.0719 -1.5428 -1.2264
S 4.1030 0.7026 -2.1215
H 3.2414 3.7810 1.6174
C 2.4833 1.8385 -0.2769
C 1.7188 -0.3113 -1.0920
H 0.9132 3.6054 3.5487
H 2.3783 4.5840 0.2963
N -2.7406 -4.1805 -1.7373
C 1.3719 1.9759 0.5485
C 1.0628 2.7407 2.9012

Structure: CC(=O)c1c(S)cc(C(C)(C)C)cc1C(=O)O[C@@]1(N)C[C@@H]1C(N)=O